Enthalpies of isomers of C17H17N3O2, calculated (isolated molecules, 298.15 K, ±1.3 kJ/mol)

| isomer | enthalpy above the lowest of these (kJ/mol) |
| --- | --- |
| O=C(N[C@H]1CO[C@H]2Nc3ccncc3C[C@@H]12)c1ccccc1 | 0.0 |
| O=C(N[C@H]1CO[C@@H]2Nc3ccncc3C[C@@H]21)c1ccccc1 | 5.1 |
| O=C(N[C@H]1CO[C@@H]2Nc3ccncc3C[C@H]21)c1ccccc1 | 30.6 |
| O=C(N[C@H]1CO[C@H]2Nc3ccncc3C[C@H]12)c1ccccc1 | 31.9 |